# Conformers, calculated (isolated molecules, atoms numbered as in the SMILES, hydrogens last, machine-learned potential, ±0.4 kJ/mol)

## CC(=O)O/C(=C\CC#N)C1CC1

{"conformer": "1", "shape": "C1-C2-O4-C5 178°; C2-O4-C5-C6 -65°; C5-C6-C7-C8 -38°; O4-C5-C10-C11 -86°", "energy_above_the_lowest_kj_per_mol": 0.00}
{"conformer": "2", "shape": "C1-C2-O4-C5 -176°; C2-O4-C5-C6 -117°; C5-C6-C7-C8 -125°; O4-C5-C10-C11 75°", "energy_above_the_lowest_kj_per_mol": 1.92}
{"conformer": "3", "shape": "C1-C2-O4-C5 174°; C2-O4-C5-C6 95°; C5-C6-C7-C8 -130°; O4-C5-C10-C11 159°", "energy_above_the_lowest_kj_per_mol": 3.92}
{"conformer": "4", "shape": "C1-C2-O4-C5 -173°; C2-O4-C5-C6 -94°; C5-C6-C7-C8 135°; O4-C5-C10-C11 -158°", "energy_above_the_lowest_kj_per_mol": 4.03}
{"conformer": "5", "shape": "C1-C2-O4-C5 177°; C2-O4-C5-C6 120°; C5-C6-C7-C8 -122°; O4-C5-C10-C11 -74°", "energy_above_the_lowest_kj_per_mol": 4.19}

## C=C/C=C(/C(N)=O)c1ccc(N)cc1

{"conformer": "1", "shape": "C1-C2-C3-C4 180°; C3-C4-C5-N6 -179°; C4-C5-N6-H19 -2°; C3-C4-C8-C9 -91°; C10-C11-N12-H23 27°", "energy_above_the_lowest_kj_per_mol": 0.00}
{"conformer": "2", "shape": "C1-C2-C3-C4 177°; C3-C4-C5-N6 39°; C4-C5-N6-H19 21°; C3-C4-C8-C9 128°; C10-C11-N12-H23 157°", "energy_above_the_lowest_kj_per_mol": 9.80}
{"conformer": "3", "shape": "C1-C2-C3-C4 -177°; C3-C4-C5-N6 -40°; C4-C5-N6-H19 -173°; C3-C4-C8-C9 -128°; C10-C11-N12-H23 26°", "energy_above_the_lowest_kj_per_mol": 10.15}
{"conformer": "4", "shape": "C1-C2-C3-C4 -28°; C3-C4-C5-N6 174°; C4-C5-N6-H19 -175°; C3-C4-C8-C9 -67°; C10-C11-N12-H23 158°", "energy_above_the_lowest_kj_per_mol": 14.93}
{"conformer": "5", "shape": "C1-C2-C3-C4 -26°; C3-C4-C5-N6 174°; C4-C5-N6-H19 -4°; C3-C4-C8-C9 -70°; C10-C11-N12-H23 -156°", "energy_above_the_lowest_kj_per_mol": 15.29}

## C=C/C=C(\C(N)=O)c1ccc(N)cc1

{"conformer": "1", "shape": "C1-C2-C3-C4 180°; C3-C4-C5-N6 -149°; C4-C5-N6-H19 177°; C3-C4-C8-C9 -135°; C10-C11-N12-H23 157°", "energy_above_the_lowest_kj_per_mol": 0.00}
{"conformer": "2", "shape": "C1-C2-C3-C4 179°; C3-C4-C5-N6 -71°; C4-C5-N6-H19 -175°; C3-C4-C8-C9 -148°; C10-C11-N12-H23 -157°", "energy_above_the_lowest_kj_per_mol": 4.39}
{"conformer": "3", "shape": "C1-C2-C3-C4 177°; C3-C4-C5-N6 -62°; C4-C5-N6-H19 179°; C3-C4-C8-C9 -23°; C10-C11-N12-H23 -25°", "energy_above_the_lowest_kj_per_mol": 5.75}
{"conformer": "4", "shape": "C1-C2-C3-C4 -34°; C3-C4-C5-N6 -78°; C4-C5-N6-H19 14°; C3-C4-C8-C9 32°; C10-C11-N12-H23 -28°", "energy_above_the_lowest_kj_per_mol": 17.20}

## C[C@H](CC[N+](=O)[O-])O[N+](=O)[O-]

{"conformer": "1", "shape": "C1-C2-C3-C4 177°; C2-C3-C4-N5 -63°; C3-C4-N5-O6 -63°; C1-C2-O8-N9 -80°; C2-O8-N9-O10 178°", "energy_above_the_lowest_kj_per_mol": 0.00}
{"conformer": "2", "shape": "C1-C2-C3-C4 179°; C2-C3-C4-N5 -174°; C3-C4-N5-O6 -89°; C1-C2-O8-N9 -79°; C2-O8-N9-O10 -5°", "energy_above_the_lowest_kj_per_mol": 4.15}
{"conformer": "3", "shape": "C1-C2-C3-C4 98°; C2-C3-C4-N5 -61°; C3-C4-N5-O6 -77°; C1-C2-O8-N9 -163°; C2-O8-N9-O10 -179°", "energy_above_the_lowest_kj_per_mol": 4.87}
{"conformer": "4", "shape": "C1-C2-C3-C4 59°; C2-C3-C4-N5 59°; C3-C4-N5-O6 70°; C1-C2-O8-N9 -78°; C2-O8-N9-O10 175°", "energy_above_the_lowest_kj_per_mol": 5.03}
{"conformer": "5", "shape": "C1-C2-C3-C4 62°; C2-C3-C4-N5 61°; C3-C4-N5-O6 -93°; C1-C2-O8-N9 -159°; C2-O8-N9-O10 -177°", "energy_above_the_lowest_kj_per_mol": 5.48}

## C1CS[C@H]2CCN[C@@H]2C1

{"conformer": "1", "shape": "C5 on C4 equatorial; N7 on C8 equatorial", "energy_above_the_lowest_kj_per_mol": 0.00}
{"conformer": "2", "shape": "differs in other angles", "energy_above_the_lowest_kj_per_mol": 19.14}

## O[C@H]1[C@@H]2CCC[C@H]12

{"conformer": "1", "shape": "H8-O1-C2-C3 -144°", "energy_above_the_lowest_kj_per_mol": 0.00}
{"conformer": "2", "shape": "H8-O1-C2-C3 -38°", "energy_above_the_lowest_kj_per_mol": 7.49}
{"conformer": "3", "shape": "H8-O1-C2-C3 -143°", "energy_above_the_lowest_kj_per_mol": 10.51}
{"conformer": "4", "shape": "H8-O1-C2-C3 -35°", "energy_above_the_lowest_kj_per_mol": 18.33}